**Tautomers (calculated, gas phase, 298.15 K, ±1.5 kJ/mol)**

tautomer A	tautomer B	ΔH (A to B) (kJ/mol)	ΔG (A to B) (kJ/mol)
CN=NCC(N)=O	CNN=CC(N)=O	-12.8	-10.8
CN=NCC(N)=O	CN=NC=C(N)O	39.6	45.1
CN=NCC(N)=O	CN=NCC(=N)O	50.9	52.1
CN=NCC(N)=O	CNN=CC(=N)O	34.4	40.4
CN=NCNC(C)=O	CN=NCN=C(C)O	50.4	53.6
CN=NCNC(C)=O	C=C(O)NCN=NC	100.3	103.7
CC(=O)CC[N+](C)(C)[O-]	C=C(O)CC[N+](C)(C)[O-]	24.2	28.1
CC(=O)CC[N+](C)(C)[O-]	CC(O)=CC[N+](C)(C)[O-]	-4.5	-1.6
C[N+](C)([O-])CCC(N)=O	C[N+](C)([O-])CCC(=N)O	54.2	56.7
C[N+](C)([O-])CCC(N)=O	C[N+](C)([O-])CC=C(N)O	48.0	50.6